## Conformers, computed (isolated molecules, atoms numbered as in the SMILES, hydrogens last, ±0.1 kcal/mol)

### O=CC[C@H](CF)N=O

| conformer | shape | ΔE (kcal/mol) |
| --- | --- | --- |
| 1 | O1-C2-C3-C4 -4°; C2-C3-C4-C5 -73°; C3-C4-C5-F6 -55°; C3-C4-N7-O8 -4° | 0.00 |
| 2 | O1-C2-C3-C4 0°; C2-C3-C4-C5 -176°; C3-C4-C5-F6 58°; C3-C4-N7-O8 -155° | 2.15 |
| 3 | O1-C2-C3-C4 -3°; C2-C3-C4-C5 -75°; C3-C4-C5-F6 167°; C3-C4-N7-O8 -9° | 2.75 |
| 4 | O1-C2-C3-C4 -128°; C2-C3-C4-C5 -170°; C3-C4-C5-F6 63°; C3-C4-N7-O8 -87° | 3.95 |

### CP(C)(=O)CCCCC(N)=O

| conformer | shape | ΔE (kcal/mol) |
| --- | --- | --- |
| 1 | C1-P2-C5-C6 -155°; P2-C5-C6-C7 -67°; C5-C6-C7-C8 87°; C6-C7-C8-C9 62°; C7-C8-C9-N10 -109°; hydrogen bond N10-H···O4 1.93 Å | 0.00 |
| 2 | C1-P2-C5-C6 73°; P2-C5-C6-C7 110°; C5-C6-C7-C8 -61°; C6-C7-C8-C9 86°; C7-C8-C9-N10 -135°; hydrogen bond N10-H···O4 2.01 Å | 0.11 |
| 3 | C1-P2-C5-C6 106°; P2-C5-C6-C7 -65°; C5-C6-C7-C8 171°; C6-C7-C8-C9 -69°; C7-C8-C9-N10 -15°; hydrogen bond N10-H···O4 1.95 Å | 0.18 |
| 4 | C1-P2-C5-C6 161°; P2-C5-C6-C7 59°; C5-C6-C7-C8 -177°; C6-C7-C8-C9 69°; C7-C8-C9-N10 -171° | 2.86 |
| 5 | C1-P2-C5-C6 -179°; P2-C5-C6-C7 -175°; C5-C6-C7-C8 -178°; C6-C7-C8-C9 68°; C7-C8-C9-N10 -155° | 2.90 |